**Reaction enthalpies from bond strengths, computed (gas phase, 298.15 K, bond dissociation enthalpies in kJ/mol, ±2 kJ/mol)**

CN(C)CCCCCF + S → CN(C)CCCS + CCF; broken C-C in CN(C)CCCCCF 377.2, S-H in S 380.5; formed C-S in CN(C)CCCS 316.8, C-H in CCF 430.6; ΔH 757.7 - 747.4 = 10.3 kJ/mol

CC(C)c1ccncc1Cl + CCl → Cc1ccncc1Cl + CC(C)Cl; broken C-C in CC(C)c1ccncc1Cl 429.3, C-Cl in CCl 349.7; formed C-C in Cc1ccncc1Cl 444.5, C-Cl in CC(C)Cl 356.8; ΔH 779.0 - 801.3 = -22.3 kJ/mol